Reaction enthalpies from bond strengths, computed (isolated molecules, 298.15 K, bond dissociation enthalpies in kJ/mol, machine-learned potential, ±2 kJ/mol)

C#CC(C)(C)Cc1ccccc1 + hydrogen peroxide, OO -> C#CC(C)(C)O + benzyl alcohol, OCc1ccccc1: ΔH -209 kJ/mol
  broken: C-C in C#CC(C)(C)Cc1ccccc1 269, O-O in hydrogen peroxide, OO 210
  formed: C-O in C#CC(C)(C)O 348, C-O in benzyl alcohol, OCc1ccccc1 340

C#CCC(C)(C)C#N + hydrogen, [H][H] -> acetylene, C#C + CC(C)(C)C#N: ΔH -26 kJ/mol
  broken: C-C in C#CCC(C)(C)C#N 529, H-H in hydrogen, [H][H] 435
  formed: C-H in acetylene, C#C 557, C-H in CC(C)(C)C#N 433

C#CCC(C)(C)C1CC1 + hydrogen chloride, Cl -> CC(C)(Cl)C1CC1 + propyne, C#CC: ΔH 9 kJ/mol
  broken: C-C in C#CCC(C)(C)C1CC1 312, Cl-H in hydrogen chloride, Cl 431
  formed: C-Cl in CC(C)(Cl)C1CC1 351, C-H in propyne, C#CC 383